## Bonds broken and formed, calculated (isolated molecules, 298.15 K, bond dissociation enthalpies in kcal/mol, machine-learned potential, ±0.6 kcal/mol)

N#Cc1ccc(CN=C=S)cc1 + chloromethane (CCl) -> methane (C) + N#Cc1ccc(C(Cl)N=C=S)cc1; broken H-C in N#Cc1ccc(CN=C=S)cc1 78.5, C-Cl in chloromethane (CCl) 83.6; formed H-C in methane (C) 104.7, C-Cl in N#Cc1ccc(C(Cl)N=C=S)cc1 60.6; ΔH 162.1 - 165.3 = -3.2 kcal/mol